Deprotonation enthalpies (computed, gas phase, 298.15 K, from a machine-learned potential, ±2 kJ/mol)

**NC(=O)c1ccc(C(=O)O)nn1**

ion formed,atom,deprotonation enthalpy (kJ/mol)
NC(=O)c1ccc(C(=O)[O-])nn1,O,1398
[NH-]C(=O)c1ccc(C(=O)O)nn1,N,1455

**CS(=O)(=O)CC(=O)Cl**

ion formed,atom,deprotonation enthalpy (kJ/mol)
CS(=O)(=O)[CH-]C(=O)Cl,C,1354
[CH2-]S(=O)(=O)CC(=O)Cl,C,1477

**COC(=O)CN(C=O)COC(F)(F)F**

ion formed,atom,deprotonation enthalpy (kJ/mol)
COC(=O)[CH-]N(C=O)COC(F)(F)F,C,1469